## Tautomeric equilibria, computed (gas phase, 298.15 K, ±0.017 eV)

tautomer A,tautomer B,ΔH (A to B) (eV),ΔG (A to B) (eV)
C=C(O)ON=C[N+](=O)[O-],CC(=O)ON=C[N+](=O)[O-],-0.953,-0.964
C=C(O)ON=C=[N+]([O-])O,CC(=O)ON=C[N+](=O)[O-],-2.678,-2.655
CC(=O)ON=C=[N+]([O-])O,CC(=O)ON=C[N+](=O)[O-],-1.609,-1.555
CC(C)N=C(O)O,CC(C)NC(=O)O,-0.859,-0.871
NC1C(=O)ON=C1Br,Nc1c(Br)noc1O,0.049,0.063
Nc1c(Br)[nH]oc1=O,Nc1c(Br)noc1O,0.138,0.140